## Interaction energies of tetramethylammonium (C[N+](C)(C)C) and fluorine (FF), C···F (calculated, gas phase, molecules kept rigid in the shapes that they have in contact, zero with the same shapes far apart, machine-learned potential, ±0.004 eV)

distance (Å)  energy (eV)
3.24          -0.036
3.44          -0.067
3.64          -0.074
3.84          -0.069
4.04          -0.061
4.34          -0.048
4.64          -0.038
5.14          -0.025
5.64          -0.018
6.64          -0.011
7.64          -0.005
9.64          -0.001